Calculated positions (Å) and forces (eV/Å, ±0.009), distorted molecules. Atoms in the order of the SMILES, hydrogens last

COC(=O)C(=O)CC(C)(C)C:

Energy above the relaxed shape: 5.12 eV

atom,x (Å),y (Å),z (Å),Fx (eV/Å),Fy (eV/Å),Fz (eV/Å)
C1,0.58,3.74,0.96,-1.97,2.86,-1.65
O2,0.93,2.68,0.13,0.84,-1.71,-2.59
C3,-0.17,1.88,-0.48,-2.26,9.80,9.92
O4,-1.24,2.22,0.13,2.18,-2.92,-4.21
C5,0.44,0.83,-1.14,-13.20,-5.04,4.98
O6,1.35,0.84,-1.72,13.48,0.68,-7.75
C7,-0.56,-0.36,-1.14,1.53,-1.68,0.43
C8,-0.23,-1.59,-0.17,2.52,8.35,0.94
C9,-0.12,-0.70,1.28,1.51,-4.66,-0.67
C10,-1.27,-2.55,-0.09,-1.55,0.54,-0.47
C11,1.15,-2.03,-0.56,-1.88,-0.55,-0.53
H12,-0.05,3.30,1.75,0.10,0.90,0.01
H13,-0.03,4.57,0.24,1.07,-2.23,2.24
H14,1.44,4.37,1.32,-0.54,-1.59,-0.39
H15,-1.54,-0.02,-1.07,-1.64,0.67,0.57
H16,-0.40,-0.62,-2.15,-0.12,-1.15,-1.63
H17,0.69,-0.04,1.51,0.21,0.65,-0.83
H18,0.07,-1.53,1.99,-0.17,0.29,0.06
H19,-1.07,-0.36,1.53,-1.82,1.17,0.28
H20,-2.21,-2.05,0.10,-0.08,-0.36,0.47
H21,-1.30,-2.87,-1.08,-0.64,-1.47,-1.89
H22,-1.01,-3.33,0.55,-0.02,-1.43,1.26
H23,1.36,-2.69,0.17,1.59,-2.43,2.63
H24,1.88,-1.30,-0.60,1.18,1.68,0.05
H25,1.21,-2.60,-1.45,-0.33,-0.39,-1.26

C=C(/C=C\[N+](=O)[O-])OC(F)(F)F:

Energy above the relaxed shape: 0.66 eV

atom,x (Å),y (Å),z (Å),Fx (eV/Å),Fy (eV/Å),Fz (eV/Å)
C1,0.36,-1.17,1.71,-0.08,-0.19,-0.06
C2,0.15,-0.27,0.74,0.79,0.92,1.16
C3,0.75,1.11,0.92,-4.21,-1.79,-10.00
C4,0.71,2.02,-0.13,0.59,-0.90,2.71
N5,0.21,1.85,-1.49,-0.03,-0.34,0.23
O6,-0.81,2.47,-1.77,0.06,0.01,0.05
O7,0.85,1.15,-2.25,0.01,0.05,0.05
O8,-0.60,-0.46,-0.40,0.28,0.55,0.17
C9,-1.06,-1.69,-0.72,-0.02,-0.09,0.06
F10,-0.08,-2.58,-0.82,0.01,0.01,0.00
F11,-1.93,-2.15,0.18,0.03,0.02,-0.03
F12,-1.67,-1.59,-1.88,0.02,0.03,0.03
H13,-0.03,-2.17,1.68,0.01,-0.06,0.03
H14,0.97,-0.87,2.55,-0.03,-0.02,-0.02
H15,1.13,1.35,1.76,2.61,1.67,5.83
H16,1.09,3.02,0.03,-0.03,0.12,-0.20

C=CCC(=O)/N=C/c1ccc(C)cc1:

Energy above the relaxed shape: 11.03 eV

atom,x (Å),y (Å),z (Å),Fx (eV/Å),Fy (eV/Å),Fz (eV/Å)
C1,-1.16,3.06,-4.76,-2.16,3.77,-1.65
C2,-0.73,3.38,-3.63,4.80,4.52,10.01
C3,0.18,2.52,-2.70,1.11,-2.90,-1.53
C4,-0.24,2.24,-1.24,-2.87,5.43,-6.75
O5,-1.10,3.02,-0.92,-1.83,1.83,2.97
N6,0.08,1.15,-0.75,2.14,-8.38,6.69
C7,-0.61,0.48,0.25,-0.63,8.03,-6.99
C8,-0.05,-0.45,1.03,-4.90,-4.46,2.24
C9,-1.16,-1.17,1.65,14.87,-9.54,1.24
C10,-0.73,-2.32,2.67,3.89,5.54,-5.97
C11,0.72,-2.63,2.73,-3.66,1.00,-3.74
C12,1.06,-3.81,3.36,-4.96,7.61,11.92
C13,1.60,-2.09,1.83,0.60,4.62,-3.40
C14,1.18,-0.94,0.93,-5.89,-10.50,10.28
H15,-1.00,2.19,-5.15,0.56,-4.82,-2.57
H16,-1.57,3.92,-5.18,-1.11,0.40,-1.74
H17,-0.74,4.56,-3.03,-0.67,-3.41,-2.45
H18,1.30,2.59,-2.78,-1.16,0.88,-0.09
H19,0.09,1.50,-3.18,0.05,0.22,0.32
H20,-1.68,0.89,0.27,1.25,-1.12,0.68
H21,-1.86,-0.75,1.95,-11.93,6.63,3.54
H22,-1.34,-2.63,3.40,-2.43,-1.50,2.28
H23,0.32,-4.10,4.12,-0.19,-0.92,-0.97
H24,1.64,-4.41,3.07,7.72,-9.29,-5.52
H25,1.82,-3.44,4.26,-1.17,-0.44,-1.56
H26,2.71,-2.24,1.70,-1.55,-0.67,0.73
H27,1.73,-0.46,0.48,10.10,7.46,-7.98